Conformers (calculated, gas phase, atoms numbered as in the SMILES, hydrogens last, ±0.4 kJ/mol)

C#CCC[C@](O)(COC)OC:

conformer,shape,relative energy (kJ/mol)
1,C2-C3-C4-C5 -77°; C3-C4-C5-O6 -172°; C4-C5-O6-H17 -159°; C4-C5-C7-O8 162°; C5-C7-O8-C9 96°; hydrogen bond O6-H···O8 2.05 Å,0.00
2,C2-C3-C4-C5 179°; C3-C4-C5-O6 -61°; C4-C5-O6-H17 -149°; C4-C5-C7-O8 158°; C5-C7-O8-C9 -174°; hydrogen bond O6-H···O8 2.00 Å,2.48
3,C2-C3-C4-C5 85°; C3-C4-C5-O6 61°; C4-C5-O6-H17 -161°; C4-C5-C7-O8 165°; C5-C7-O8-C9 94°; hydrogen bond O6-H···O8 2.08 Å,3.89
4,C2-C3-C4-C5 -176°; C3-C4-C5-O6 54°; C4-C5-O6-H17 -164°; C4-C5-C7-O8 165°; C5-C7-O8-C9 -178°; hydrogen bond O6-H···O8 2.07 Å,4.36
5,C2-C3-C4-C5 86°; C3-C4-C5-O6 62°; C4-C5-O6-H17 -164°; C4-C5-C7-O8 167°; C5-C7-O8-C9 -175°; hydrogen bond O6-H···O8 2.07 Å,4.97

C#CCC[C@](O)(F)OC:

conformer,shape,relative energy (kJ/mol)
1,C2-C3-C4-C5 62°; C3-C4-C5-O6 -74°; C4-C5-O6-H15 46°; C4-C5-O8-C9 177°,0.00
2,C2-C3-C4-C5 -179°; C3-C4-C5-O6 -66°; C4-C5-O6-H15 167°; C4-C5-O8-C9 60°,1.16
3,C2-C3-C4-C5 179°; C3-C4-C5-O6 -59°; C4-C5-O6-H15 -151°; C4-C5-O8-C9 -175°,5.86
4,C2-C3-C4-C5 179°; C3-C4-C5-O6 59°; C4-C5-O6-H15 -156°; C4-C5-O8-C9 -175°,6.23
5,C2-C3-C4-C5 -180°; C3-C4-C5-O6 -66°; C4-C5-O6-H15 72°; C4-C5-O8-C9 172°,12.11

C#CCC[C@](O)(OC)C(=O)O:

conformer,shape,relative energy (kJ/mol)
1,C2-C3-C4-C5 -67°; C3-C4-C5-O6 -51°; C4-C5-O6-H17 133°; C4-C5-O7-C8 179°; C4-C5-C9-O10 -129°; hydrogen bond O6-H···O10 2.02 Å,0.00
2,C2-C3-C4-C5 -178°; C3-C4-C5-O6 57°; C4-C5-O6-H17 129°; C4-C5-O7-C8 179°; C4-C5-C9-O10 -124°; hydrogen bond O6-H···O10 2.02 Å,0.13
3,C2-C3-C4-C5 -180°; C3-C4-C5-O6 -61°; C4-C5-O6-H17 134°; C4-C5-O7-C8 178°; C4-C5-C9-O10 -128°; hydrogen bond O6-H···O10 2.04 Å,0.71
4,C2-C3-C4-C5 180°; C3-C4-C5-O6 -63°; C4-C5-O6-H17 152°; C4-C5-O7-C8 61°; C4-C5-C9-O10 -135°; hydrogen bond O6-H···O10 2.13 Å,3.80
5,C2-C3-C4-C5 -64°; C3-C4-C5-O6 -51°; C4-C5-O6-H17 148°; C4-C5-O7-C8 65°; C4-C5-C9-O10 -134°; hydrogen bond O6-H···O10 2.08 Å,6.59

C#CCC[C@](O)(OC)C1CCC1:

conformer,shape,relative energy (kJ/mol)
1,C2-C3-C4-C5 -178°; C3-C4-C5-O6 -179°; C4-C5-O6-H18 -52°; C4-C5-O7-C8 -176°; C4-C5-C9-C10 -158°,0.00
2,C2-C3-C4-C5 175°; C3-C4-C5-O6 -65°; C4-C5-O6-H18 174°; C4-C5-O7-C8 55°; C4-C5-C9-C10 64°,0.51
3,C2-C3-C4-C5 -178°; C3-C4-C5-O6 66°; C4-C5-O6-H18 -58°; C4-C5-O7-C8 -174°; C4-C5-C9-C10 -161°,2.92
4,C2-C3-C4-C5 175°; C3-C4-C5-O6 -64°; C4-C5-O6-H18 -179°; C4-C5-O7-C8 55°; C4-C5-C9-C10 176°,5.12
5,C2-C3-C4-C5 -67°; C3-C4-C5-O6 -171°; C4-C5-O6-H18 -177°; C4-C5-O7-C8 55°; C4-C5-C9-C10 -59°,6.37

C#CCCC(O)(OC)OC:

conformer,shape,relative energy (kJ/mol)
1,C2-C3-C4-C5 -178°; C3-C4-C5-O6 -63°; C4-C5-O6-H16 140°; C4-C5-O7-C8 173°; C4-C5-O9-C10 62°,0.00
2,C2-C3-C4-C5 180°; C3-C4-C5-O6 -55°; C4-C5-O6-H16 -135°; C4-C5-O7-C8 -174°; C4-C5-O9-C10 -62°,1.08
3,C2-C3-C4-C5 81°; C3-C4-C5-O6 61°; C4-C5-O6-H16 -138°; C4-C5-O7-C8 -67°; C4-C5-O9-C10 -172°,3.40
4,C2-C3-C4-C5 -180°; C3-C4-C5-O6 -67°; C4-C5-O6-H16 167°; C4-C5-O7-C8 56°; C4-C5-O9-C10 66°,5.31
5,C2-C3-C4-C5 -177°; C3-C4-C5-O6 179°; C4-C5-O6-H16 -169°; C4-C5-O7-C8 56°; C4-C5-O9-C10 -179°,7.71

C#CCC[C@](O)(OC)Oc1ccccc1:

conformer,shape,relative energy (kJ/mol)
1,C2-C3-C4-C5 57°; C3-C4-C5-O6 -74°; C4-C5-O6-H21 58°; C4-C5-O7-C8 179°; C4-C5-O9-C10 54°,0.00
2,C2-C3-C4-C5 178°; C3-C4-C5-O6 64°; C4-C5-O6-H21 -166°; C4-C5-O7-C8 -62°; C4-C5-O9-C10 -47°,7.62
3,C2-C3-C4-C5 82°; C3-C4-C5-O6 65°; C4-C5-O6-H21 -162°; C4-C5-O7-C8 -70°; C4-C5-O9-C10 -163°,8.00
4,C2-C3-C4-C5 85°; C3-C4-C5-O6 63°; C4-C5-O6-H21 105°; C4-C5-O7-C8 -179°; C4-C5-O9-C10 58°,12.72